Heats of reaction, computed (gas phase, 298.15 K, from a machine-learned potential, ±0.6 kcal/mol)

reaction                                                                                 type                                                   heat of reaction (kcal/mol)
O=C(O)Nc1ccc(C(F)(F)F)cc1 + O[N+](=O)[O-] = O=C(O)Nc1ccc(C(F)(F)F)cc1[N+](=O)[O-] + O    nitration of the aromatic ring with nitric acid        -27.8
O=C(O)Nc1ccc(C(F)(F)F)cc1 + ClCl = O=C(O)Nc1ccc(C(F)(F)F)c(Cl)c1 + Cl                    chlorination of the aromatic ring                      -25.9
O=C(O)Nc1ccc(C(F)(F)F)cc1 + ClCl = O=C(O)Nc1ccc(C(F)(F)F)cc1Cl + Cl                      chlorination of the aromatic ring                      -29.1
O=C(O)Nc1ccc(C(F)(F)F)cc1 + CN = CNC(=O)Nc1ccc(C(F)(F)F)cc1 + O                          condensation of the acid with methylamine              -3.7
O=C(O)Nc1ccc(C(F)(F)F)cc1 + O[N+](=O)[O-] = O=C(O)Nc1ccc(C(F)(F)F)c([N+](=O)[O-])c1 + O  nitration of the aromatic ring with nitric acid        -21.8
O=C(O)Nc1ccc(C(F)(F)F)cc1 + CO = COC(=O)Nc1ccc(C(F)(F)F)cc1 + O                          esterification with methanol                           -4.7
O=C(O)Nc1ccc(C(F)(F)F)cc1 + C = Cc1ccc(NC(=O)O)cc1 + FC(F)F                              exchange of groups with methane                        5.8
O=C(O)Nc1ccc(C(F)(F)F)cc1 + O = Nc1ccc(C(F)(F)F)cc1 + O=C(O)O                            hydrolysis of the C(=O)-N bond                         4.2
O=C(O)Nc1ccccc1 + O = Nc1ccccc1 + O=C(O)O                                                hydrolysis of the C(=O)-N bond                         5.2
O=C(O)Nc1ccccc1 + O[N+](=O)[O-] = O=C(O)Nc1ccc([N+](=O)[O-])cc1 + O                      nitration of the aromatic ring with nitric acid        -30.9
O=C(O)Nc1ccccc1 + CN = CNC(=O)Nc1ccccc1 + O                                              condensation of the acid with methylamine              -3.3
O=C(O)Nc1ccccc1 + ClCl = O=C(O)Nc1ccccc1Cl + Cl                                          chlorination of the aromatic ring                      -30.0
O=C(O)Nc1ccccc1 + CO = COC(=O)Nc1ccccc1 + O                                              esterification with methanol                           -4.4
O=C(O)Nc1ccccc1 + ClCl = O=C(O)Nc1cccc(Cl)c1 + Cl                                        chlorination of the aromatic ring                      -29.2
O=C(O)Nc1ccccc1 + O[N+](=O)[O-] = O=C(O)Nc1cccc([N+](=O)[O-])c1 + O                      nitration of the aromatic ring with nitric acid        -30.3
O=C(O)Nc1ccco1 + CO = COC(=O)Nc1ccco1 + O                                                esterification with methanol                           -4.6
O=C(O)Nc1ccco1 + O = Nc1ccco1 + O=C(O)O                                                  hydrolysis of the C(=O)-N bond                         5.1
O=C(O)Nc1ccco1 + O[N+](=O)[O-] = O=C(O)Nc1ccc([N+](=O)[O-])o1 + O                        nitration of the aromatic ring with nitric acid        -26.2
O=C(O)Nc1ccco1 + O[N+](=O)[O-] = O=C(O)Nc1occc1[N+](=O)[O-] + O                          nitration of the aromatic ring with nitric acid        -28.0
O=C(O)Nc1ccco1 + ClCl = O=C(O)Nc1occc1Cl + Cl                                            chlorination of the aromatic ring                      -22.1
O=C(O)Nc1ccco1 + ClCl = O=C(O)Nc1ccc(Cl)o1 + Cl                                          chlorination of the aromatic ring                      -25.9
O=C(O)Nc1ccco1 + CN = CNC(=O)Nc1ccco1 + O                                                condensation of the acid with methylamine              -3.9
O=C(O)Nc1cccs1 + CO = COC(=O)Nc1cccs1 + O                                                esterification with methanol                           -4.6
O=C(O)Nc1cccs1 + ClCl = O=C(O)Nc1sccc1Cl + Cl                                            chlorination of the aromatic ring                      -29.1
O=C(O)Nc1cccs1 + O[N+](=O)[O-] = O=C(O)Nc1ccc([N+](=O)[O-])s1 + O                        nitration of the aromatic ring with nitric acid        -27.7
O=C(O)Nc1cccs1 + O = Nc1cccs1 + O=C(O)O                                                  hydrolysis of the C(=O)-N bond                         6.1
O=C(O)Nc1cccs1 + ClCl = O=C(O)Nc1cc(Cl)cs1 + Cl                                          chlorination of the aromatic ring                      -27.8
O=C(O)Nc1cccs1 + O[N+](=O)[O-] = O=C(O)Nc1sccc1[N+](=O)[O-] + O                          nitration of the aromatic ring with nitric acid        -33.5
O=C(O)Nc1cccs1 + CN = CNC(=O)Nc1cccs1 + O                                                condensation of the acid with methylamine              -4.8
O=CN(C(=O)O)C1CC1 + OO = O=C(O)N(C(=O)O)C1CC1 + O                                        oxidation of the C(=O)-H group with hydrogen peroxide  -81.0
O=CN(C(=O)O)C1CC1 + CO = COC(=O)N(C=O)C1CC1 + O                                          esterification with methanol                           -2.7
O=CN(C(=O)O)C1CC1 + [H][H] = CCCN(C=O)C(=O)O                                             opening of the three-membered ring with hydrogen       -38.6
O=CN(C(=O)O)C1CC1 + O = O=C(O)O + O=CNC1CC1                                              hydrolysis of the C(=O)-N bond                         2.3
O=CN(C(=O)O)C1CC1 + O = O=C(O)NC1CC1 + O=CO                                              hydrolysis of the C(=O)-N bond                         -0.2
O=CN(C(=O)O)C1CC1 + ClCl = O=CN(C(=O)O)C1(Cl)CC1 + Cl                                    chlorination of a saturated carbon                     -27.6
O=CN(C(=O)O)C1CC1 + CN = CNC(=O)N(C=O)C1CC1 + O                                          condensation of the acid with methylamine              -8.3
O=CN(C(=O)O)C1CC1 + ClCl = O=CN(C(=O)O)C1CC1Cl + Cl                                      chlorination of a saturated carbon                     -26.1
C#CCC(O)C(=O)CO + [H][H] = C=CCC(O)C(=O)CO                                               hydrogenation of the C#C bond to C=C                   -41.2
C#CCC(O)C(=O)CO = C#CCC(=O)C(=O)CO + [H][H]                                              loss of hydrogen from the alcohol                      21.3
C#CCC(O)C(=O)CO + [H][H] = C#CCC(O)C(O)CO                                                hydrogenation of the C=O bond                          -17.7
C#CCC(O)C(=O)CO + ClCl = C#CC(Cl)C(O)C(=O)CO + Cl                                        chlorination of a saturated carbon                     -25.4
C#CCC(O)C(=O)CO + C = C#CCC(C)O + O=CCO                                                  exchange of groups with methane                        7.5
C#CCC(O)C(=O)CO + CO = C#CCC(O)C(O)(CO)OC                                                addition of methanol to the carbonyl group             -8.6
C#CCC(O)C(=O)CO + C = C#CC + CC(O)C(=O)CO                                                exchange of groups with methane                        1.3
C#CCC(O)C(=O)CO + ClCl = C#CCC(O)C(=O)C(O)Cl + Cl                                        chlorination of a saturated carbon                     -30.7